Calculated conformers (gas phase, atoms numbered as in the SMILES, hydrogens last, machine-learned potential, ±0.4 kJ/mol)

C=C/C=C(/C(=O)C=O)c1ccc(C)cc1

conformer: shape | energy above the lowest (kJ/mol)
1: C1-C2-C3-C4 -178°; C3-C4-C5-O6 169°; C4-C5-C7-O8 -20°; C3-C4-C9-C10 -122° | 0.00
2: C1-C2-C3-C4 -176°; C3-C4-C5-O6 25°; C4-C5-C7-O8 27°; C3-C4-C9-C10 55° | 4.46
3: C1-C2-C3-C4 -28°; C3-C4-C5-O6 -164°; C4-C5-C7-O8 24°; C3-C4-C9-C10 119° | 17.78

C=C/C=C(\C(=O)C=O)c1ccc(C)cc1

1: C1-C2-C3-C4 179°; C3-C4-C5-O6 42°; C4-C5-C7-O8 22°; C3-C4-C9-C10 -141° | 0.00
2: C1-C2-C3-C4 -179°; C3-C4-C5-O6 -38°; C4-C5-C7-O8 -36°; C3-C4-C9-C10 76° | 9.84
3: C1-C2-C3-C4 -42°; C3-C4-C5-O6 128°; C4-C5-C7-O8 -18°; C3-C4-C9-C10 39° | 11.34

CC(=O)O[C@H]1CC[C@H](P(C)C)CC1

1: C1-C2-O4-C5 -179°; C2-O4-C5-C6 82°; C7-C8-P9-C10 169°; O4 on C5 equatorial; P9 on C8 equatorial | 0.00
2: C1-C2-O4-C5 179°; C2-O4-C5-C6 81°; C7-C8-P9-C10 56°; O4 on C5 equatorial; P9 on C8 equatorial | 4.18
3: C1-C2-O4-C5 179°; C2-O4-C5-C6 157°; C7-C8-P9-C10 55°; O4 on C5 equatorial; P9 on C8 equatorial | 4.27
4: C1-C2-O4-C5 180°; C2-O4-C5-C6 -64°; C7-C8-P9-C10 69°; O4 on C5 equatorial; P9 on C8 equatorial | 10.65
5: C1-C2-O4-C5 180°; C2-O4-C5-C6 -64°; C7-C8-P9-C10 -81°; O4 on C5 equatorial; P9 on C8 equatorial | 15.36

COC(=O)C1CCN(N)CC1

1: C1-O2-C3-O4 0°; O2-C3-C5-C6 171°; C7-N8-N9-H20 -39°; C3 on C5 axial; N9 on N8 equatorial | 0.00
2: C1-O2-C3-O4 0°; O2-C3-C5-C6 172°; C7-N8-N9-H20 62°; C3 on C5 axial; N9 on N8 equatorial | 10.91
3: C1-O2-C3-O4 0°; O2-C3-C5-C6 -56°; C7-N8-N9-H20 -152°; C3 on C5 axial; N9 on N8 axial | 12.23
4: C1-O2-C3-O4 0°; O2-C3-C5-C6 36°; C7-N8-N9-H20 84°; C3 on C5 equatorial; N9 on N8 axial | 12.57
5: C1-O2-C3-O4 1°; O2-C3-C5-C6 -53°; C7-N8-N9-H20 -73°; C3 on C5 axial; N9 on N8 axial | 20.18

C=C(C)N(C(=O)O)c1ccc(OC)cc1

1: C1-C2-N4-C5 -157°; C2-N4-C5-O6 5°; N4-C5-O7-H21 -180°; C2-N4-C8-C9 -101°; C10-C11-O12-C13 0° | 0.00
2: C1-C2-N4-C5 -155°; C2-N4-C5-O6 4°; N4-C5-O7-H21 -179°; C2-N4-C8-C9 79°; C10-C11-O12-C13 1° | 0.20
3: C1-C2-N4-C5 60°; C2-N4-C5-O6 -177°; N4-C5-O7-H21 179°; C2-N4-C8-C9 -134°; C10-C11-O12-C13 0° | 3.20
4: C1-C2-N4-C5 31°; C2-N4-C5-O6 3°; N4-C5-O7-H21 -179°; C2-N4-C8-C9 67°; C10-C11-O12-C13 0° | 3.22